# Computed electron affinities of radicals (gas phase, 298.15 K, machine-learned potential, ±0.5 kcal/mol)

| radical | anion | electron affinity (kcal/mol) |
| --- | --- | --- |
| [NH]C(=O)CC(=O)CCl | [NH-]C(=O)CC(=O)CCl | 79.3 |
| NC(=O)[CH]C(=O)CCl | NC(=O)[CH-]C(=O)CCl | 72.0 |
| NC(=O)CC(=O)[CH]Cl | NC(=O)CC(=O)[CH-]Cl | 62.2 |